Geometry (computed, gas phase, Å, at the energy minimum):

41
C16H17FN4O3
F 1.5890 -2.1801 3.6656
H -0.0823 -0.7959 -0.7430
N 2.1694 1.1182 -0.0686
H 1.9208 -4.3541 0.3661
O 1.9435 -1.8560 0.0113
H 1.5455 1.2308 -3.1315
H -1.4674 1.3401 -0.0141
H -0.0630 3.8067 -2.2876
H 2.6656 0.2459 -0.0222
C -1.4455 -0.1354 2.2397
O -1.0837 -3.0394 -0.4345
H -2.6301 1.3829 -2.3647
N -1.7364 -2.0123 -0.5680
N -0.1717 -0.8620 3.9995
C 1.1199 2.9775 0.6205
C -0.5230 1.6696 -2.5328
H -0.6757 1.9150 -3.5842
C -0.6798 -0.8138 1.2824
C -1.7305 0.8261 -2.0962
C 1.3009 -2.3978 0.8856
C -1.8228 0.4949 -0.6017
H -2.8633 0.3188 -0.3325
C 0.8351 0.9291 -2.3575
C -0.4128 2.9694 -1.6796
C 0.5932 2.5791 -0.6384
C 0.3770 -1.5747 1.7557
C 0.5577 -1.5207 3.1402
H 0.8494 3.8267 1.2242
C 2.0810 2.0424 0.9474
H -1.3856 3.2555 -1.2724
H 2.7021 1.9593 1.8217
H 0.3927 -4.2829 1.2867
H 0.7295 -0.1549 -2.4384
N -1.2128 -0.1627 3.5442
C -1.0114 -0.7198 -0.1882
H 1.9270 -4.0107 2.1130
C 1.3906 -3.8635 1.1762
H -1.7631 -0.0970 -2.6817
C 1.2462 1.4412 -1.0182
O -2.8801 -1.9590 -0.9714
H -2.2953 0.4635 1.9474
SMILES: CC(=O)c1c([C@H](CC[C@H]2Cc3cc[nH]c3C2)[N+](=O)[O-])cnnc1F

41
C16H17FN4O3
C -0.8354 -0.7247 1.4685
C -0.0418 -1.3164 2.6054
H 0.4173 0.5864 3.5311
C 0.1703 -2.6807 2.7400
C 0.1670 0.9666 -1.8805
H 0.7560 -0.9069 0.0991
O -2.8782 -0.0617 2.3663
C -0.7295 0.3530 -0.8169
H -1.5508 -5.4301 1.5466
H 0.9221 0.2307 -2.1698
H -1.4706 1.0975 -0.5113
H 1.3123 5.1067 -5.2254
N -1.7662 0.3230 2.0445
H -1.6451 1.6181 -2.9388
H -0.2766 3.2032 -5.5782
N 1.2881 -0.9219 4.5796
H 0.3484 2.7661 -0.6356
C 1.6137 4.2184 -3.2013
H -1.5082 -1.4606 1.0449
C -0.8637 -5.0125 2.2761
C 1.0141 3.0449 -2.6669
C 0.1767 2.5367 -3.6167
C 0.9613 -3.0404 3.8384
C -0.3748 -3.6886 1.7643
H -1.3430 -4.9123 3.2477
C 0.9241 2.2413 -1.4054
N 0.2187 3.3405 -4.7187
H 0.6331 0.6928 0.8335
C 0.0572 -0.1229 0.3959
F 1.2330 -4.3286 4.0287
H -0.0159 -5.6853 2.3964
O -0.4218 -3.3953 0.5881
H 1.8922 1.9910 -0.9703
H 2.3281 4.8768 -2.7382
N 1.5037 -2.2337 4.7083
C 1.1055 4.3671 -4.4729
C -0.6088 1.3521 -3.1718
H -0.6334 0.5253 -3.8828
C 0.5489 -0.4857 3.5711
H -1.2771 -0.4943 -1.2396
O -1.3510 1.4646 2.1669
SMILES: CC(=O)c1c([C@H](CC[C@@H]2Cc3cc[nH]c3C2)[N+](=O)[O-])cnnc1F